## Computed geometry (isolated molecules, Å, at the energy minimum)

### Cc1nc(C(=O)O)c(S[C@H]2CNC[C@H]2OC[C@@H]2CCSN2)[nH]1, C13H20N4O3S2

Rotational constants (GHz): 0.319, 0.189, 0.132

42
C13H20N4O3S2
C -0.457 -1.962 3.208
C 0.345 -0.784 2.789
N 0.589 0.277 3.530
C 1.360 1.108 2.749
C 1.757 2.432 3.257
O 2.278 3.293 2.597
O 1.450 2.615 4.553
C 1.599 0.532 1.524
S 2.512 1.045 0.134
C 1.315 2.222 -0.528
C 1.732 2.813 -1.874
N 0.512 3.449 -2.376
C -0.605 2.597 -1.930
C -0.069 1.642 -0.837
O 0.097 0.324 -1.330
C -1.091 -0.422 -1.389
C -0.723 -1.832 -1.795
C -1.979 -2.653 -2.164
C -1.849 -4.031 -1.524
S -1.037 -3.656 0.044
N 0.015 -2.513 -0.696
N 0.935 -0.671 1.569
H 0.145 -2.871 3.199
H -1.306 -2.118 2.544
H -0.821 -1.791 4.217
H 1.001 1.807 4.849
H 1.212 3.027 0.202
H 2.037 2.016 -2.554
H 2.540 3.535 -1.795
H 0.426 4.355 -1.936
H -0.966 1.995 -2.765
H -1.431 3.212 -1.576
H -0.704 1.615 0.054
H -1.590 -0.440 -0.411
H -1.793 -0.003 -2.121
H -0.038 -1.764 -2.641
H -2.094 -2.722 -3.245
H -2.864 -2.159 -1.761
H -2.811 -4.503 -1.336
H -1.225 -4.702 -2.113
H 0.797 -3.022 -1.094
H 0.802 -1.294 0.771

### Cc1nc(C(=O)O)c(S[C@H]2CNC[C@@H]2OC[C@H]2CCSN2)[nH]1, C13H20N4O3S2

Rotational constants (GHz): 0.279, 0.254, 0.174

42
C13H20N4O3S2
C -3.229 -1.505 2.445
C -2.412 -0.337 2.024
N -2.870 0.775 1.505
C -1.756 1.541 1.225
C -1.900 2.815 0.515
O -0.975 3.480 0.111
O -3.174 3.179 0.317
C -0.612 0.881 1.608
S 1.039 1.430 1.580
C 1.964 -0.119 1.400
C 2.006 -1.037 2.634
N 1.158 -2.170 2.234
C 1.541 -2.422 0.840
C 1.491 -1.019 0.236
O 2.345 -0.875 -0.877
C 1.705 -0.672 -2.129
C 1.198 0.747 -2.337
C 0.888 0.994 -3.839
C -0.533 1.545 -3.949
S -1.376 0.760 -2.554
N -0.020 0.977 -1.541
N -1.050 -0.311 2.128
H -2.971 -2.393 1.868
H -3.082 -1.732 3.501
H -4.276 -1.273 2.278
H -3.726 2.469 0.682
H 2.964 0.238 1.157
H 1.626 -0.555 3.532
H 3.039 -1.351 2.815
H 1.311 -2.979 2.821
H 2.564 -2.807 0.747
H 0.852 -3.116 0.361
H 0.471 -0.759 -0.044
H 0.871 -1.370 -2.263
H 2.466 -0.900 -2.875
H 1.960 1.436 -1.970
H 1.615 1.675 -4.282
H 0.944 0.048 -4.381
H -0.561 2.627 -3.825
H -1.020 1.274 -4.883
H -0.034 1.919 -1.159
H -0.441 -1.109 2.345

### Cc1nc(C(=O)O)c(S[C@H]2CNC[C@@H]2OC[C@@H]2CCSN2)[nH]1, C13H20N4O3S2

Rotational constants (GHz): 0.346, 0.176, 0.139

42
C13H20N4O3S2
C -1.004 -3.638 1.334
C -1.514 -2.587 0.414
N -2.781 -2.351 0.152
C -2.781 -1.314 -0.749
C -4.016 -0.769 -1.329
O -4.073 0.198 -2.051
O -5.106 -1.468 -0.969
C -1.486 -0.913 -1.030
S -0.781 0.253 -2.119
C -0.771 1.765 -1.123
C -2.109 2.425 -0.841
N -1.749 3.437 0.167
C -0.585 2.955 0.932
C -0.196 1.627 0.276
O 1.189 1.374 0.229
C 1.702 0.609 1.302
C 2.757 -0.330 0.752
C 4.000 0.367 0.192
C 4.765 -0.670 -0.636
S 3.519 -1.949 -1.070
N 2.192 -1.110 -0.357
N -0.698 -1.748 -0.274
H -0.387 -3.207 2.123
H -0.400 -4.368 0.797
H -1.851 -4.144 1.785
H -5.845 -1.027 -1.407
H -0.134 2.443 -1.697
H -2.538 2.883 -1.728
H -2.815 1.675 -0.474
H -2.529 3.647 0.769
H 0.253 3.649 0.839
H -0.807 2.833 1.994
H -0.705 0.796 0.778
H 2.134 1.256 2.071
H 0.900 0.022 1.760
H 3.049 -1.033 1.536
H 3.671 1.189 -0.443
H 4.624 0.775 0.986
H 5.551 -1.152 -0.061
H 5.195 -0.238 -1.536
H 1.833 -0.439 -1.037
H 0.324 -1.726 -0.257

### Cc1nc(C(=O)O)nnc1N(C)C, C7H10N4O2

Rotational constants (GHz): 1.771, 0.490, 0.398

23
C7H10N4O2
C -1.154 0.956 1.809
C -0.311 -0.014 1.045
N 0.091 -1.089 1.683
C 0.948 -1.884 1.024
C 1.417 -3.151 1.697
O 1.026 -3.512 2.768
O 2.310 -3.837 0.974
N 1.474 -1.642 -0.159
N 1.064 -0.572 -0.842
C 0.147 0.219 -0.293
N -0.243 1.331 -1.012
C 0.525 1.613 -2.218
C -1.672 1.525 -1.227
H -2.214 0.729 1.694
H -0.981 1.975 1.472
H -0.910 0.859 2.863
H 2.456 -3.335 0.154
H 0.333 0.882 -3.008
H 1.586 1.599 -1.993
H 0.237 2.602 -2.566
H -1.863 2.576 -1.437
H -2.245 1.239 -0.353
H -2.020 0.929 -2.077